## Calculated enthalpies of isomers (isolated molecules, 298.15 K)

### C18H16 (±0.012 eV)

isomer: enthalpy above the lowest of these (eV)
- C#CCc1cccc(/C=C/Cc2ccccc2)c1: 0.000
- C#CCc1cccc(/C=C\Cc2ccccc2)c1: 0.066

### C8H9NO2 (±0.009 eV)

- N#CC[C@@H]1CC[C@H](C=O)C1=O: 0.000
- N#CC[C@@H]1CC[C@@H](C=O)C1=O: 0.011

### C12H20N4O4 (±0.04 eV)

- CC[C@@H]1CC[C@@H](OCc2nn[nH]c2N)[C@@H](OC(C)=O)O1: 0.000
- CCN(C)C[C@@]1(O)C[C@H](CO)[C@H]1OC(=O)c1nc[nH]n1: 0.523
- CN[C@@H](C)c1nc(C(=O)O[C@H]2CCCO[C@@H]2CN)no1: 0.668
- CCO[C@@](O)(c1nc(N)c(C(C)=O)[nH]1)C1(NO)CCC1: 0.792
- C[C@@H]1C[C@@H](N[C@H](NO)c2ccon2)C[C@H]1/C=N/OCO: 4.098

### C9H9NO2 (±0.01 eV)

- C=C(/C=C/c1ccco1)C(N)=O: 0.000
- C=C(/C=C\c1ccco1)C(N)=O: 0.129

### C13H15P (±0.01 eV)

- C#CCc1cccc(/C=C/P(C)C)c1: 0.000
- C#CCc1cccc(/C=C\P(C)C)c1: 0.072

### C5H13N3O2S (±0.009 eV)

- NC[C@@H]1CCN[C@H]1S(N)(=O)=O: 0.000
- NC[C@@H]1CCN[C@@H]1S(N)(=O)=O: 0.064